## Enthalpies of homolysis of CC(=O)OCC(=O)NO, computed (gas phase, 298.15 K, some bonds left out, from a machine-learned potential, ±0.5 kcal/mol)

bond	radicals formed	enthalpy of homolysis (kcal/mol)
N-O	CC(=O)OCC([NH])=O + hydroxyl radical, [OH]	70.7
C-N	CC(=O)OC[C]=O + [NH]O	78.6
O-H	CC(=O)OCC(=O)N[O] + hydrogen atom, [H]	79.0
C-O	CC([O])=O + [CH2]C(=O)NO	82.8
N-H	CC(=O)OCC(=O)[N]O + hydrogen atom, [H]	86.1
C-H	CC(=O)O[CH]C(=O)NO + hydrogen atom, [H]	92.7
C-C	methyl radical, [CH3] + O=[C]OCC(=O)NO	95.8
C-H	[CH2]C(=O)OCC(=O)NO + hydrogen atom, [H]	98.6
C-O	acetyl radical, C[C]=O + [O]CC(=O)NO	98.8